Calculated geometry (gas phase, Å, at the energy minimum)

Cc1nnncc1S[C@@H](c1nnn[nH]1)N(C)C, C8H12N8S:

Rotational constants (GHz): 0.626, 0.333, 0.268

29
Cc1nnncc1S[C@@H](c1nnn[nH]1)N(C)C C8H12N8S
C 2.7432 2.0420 -0.5131
C 2.2871 1.0501 -1.5267
N 3.2125 0.6020 -2.3912
N 2.9129 -0.2848 -3.3205
N 1.6840 -0.7497 -3.4618
C 0.7321 -0.3212 -2.6322
C 0.9783 0.5758 -1.6087
S -0.3011 1.1258 -0.5262
C -0.7342 -0.5014 0.2647
C 0.2432 -0.8493 1.3415
N 1.4949 -0.4777 1.4662
N 1.9629 -1.1163 2.5758
N 1.0450 -1.8448 3.1112
N -0.0448 -1.6928 2.3420
N -2.0712 -0.5535 0.7858
C -3.0750 -0.6630 -0.2636
C -2.3795 0.5456 1.6960
H 3.8033 2.2295 -0.6507
H 2.5568 1.6442 0.4839
H 2.1917 2.9765 -0.6103
H -0.2588 -0.7195 -2.8129
H -0.6509 -1.2448 -0.5288
H -0.9174 -2.1460 2.5517
H -3.1161 0.2315 -0.8949
H -2.8562 -1.5265 -0.8892
H -4.0484 -0.8102 0.1988
H -1.5994 0.6412 2.4491
H -3.3224 0.3351 2.1957
H -2.4725 1.5024 1.1685

Cc1nnnn1/C=N\OCCCc1ccc2ccccc2c1, C16H17N5O:

Rotational constants (GHz): 0.409, 0.306, 0.238

39
Cc1nnnn1/C=N\OCCCc1ccc2ccccc2c1 C16H17N5O
C -0.9616 2.4453 1.5632
C 0.3968 2.2912 0.9928
N 1.5036 2.2934 1.7005
N 2.5324 2.2087 0.8142
N 2.1031 2.1659 -0.3895
N 0.7416 2.1958 -0.3157
C 0.0489 2.2714 -1.5376
N -1.0844 1.7720 -1.8353
O -1.6578 1.0627 -0.8052
C -2.8635 0.4522 -1.2828
C -3.3322 -0.5342 -0.2351
C -2.5348 -1.8424 -0.2075
C -1.0822 -1.6602 0.1359
C -0.7121 -1.3157 1.4611
C 0.5964 -1.0832 1.7918
C 1.6196 -1.1869 0.8151
C 2.9800 -0.9482 1.1241
C 3.9432 -1.0513 0.1543
C 3.5874 -1.3951 -1.1678
C 2.2765 -1.6337 -1.4939
C 1.2611 -1.5379 -0.5115
C -0.1026 -1.7741 -0.8173
H -1.4399 1.4741 1.6589
H -1.5853 3.0708 0.9298
H -0.8586 2.8996 2.5442
H 0.5838 2.7870 -2.3188
H -2.6514 -0.0452 -2.2306
H -3.6043 1.2345 -1.4556
H -3.3064 -0.0504 0.7440
H -4.3791 -0.7633 -0.4429
H -2.6153 -2.3240 -1.1841
H -2.9985 -2.5151 0.5173
H -1.4817 -1.2381 2.2202
H 0.8690 -0.8138 2.8040
H 3.2435 -0.6617 2.1333
H 4.9777 -0.8538 0.3959
H 4.3543 -1.4652 -1.9262
H 2.0004 -1.8956 -2.5072
H -0.3673 -2.0354 -1.8359

Cc1nnnn1CCCc1cnn[nH]1, C7H11N7:

Rotational constants (GHz): 1.645, 0.411, 0.357

25
Cc1nnnn1CCCc1cnn[nH]1 C7H11N7
C -2.8046 -1.0529 1.8566
C -1.3389 -1.2764 1.8417
N -0.6067 -1.7224 2.8437
N 0.6640 -1.7776 2.3844
N 0.7239 -1.3875 1.1562
N -0.5328 -1.0680 0.7885
C -0.8263 -0.5354 -0.5318
C -0.7328 0.9836 -0.5786
C 0.6540 1.5331 -0.2273
C 1.7305 1.0523 -1.1407
C 2.2641 1.5512 -2.3041
N 3.2145 0.6914 -2.7623
N 3.2972 -0.3176 -1.9424
N 2.4066 -0.1060 -0.9635
H -3.0456 -0.0084 1.6654
H -3.3001 -1.6623 1.1020
H -3.1842 -1.3283 2.8351
H -1.8270 -0.8676 -0.8019
H -0.1208 -0.9939 -1.2214
H -1.4700 1.4124 0.1030
H -1.0031 1.2974 -1.5880
H 0.9059 1.2751 0.8023
H 0.6175 2.6203 -0.2782
H 2.0345 2.4649 -2.8217
H 2.2804 -0.7774 -0.2170

Cc1nnnn1CN(C)C, C5H11N5:

Rotational constants (GHz): 2.182, 1.129, 0.866

21
Cc1nnnn1CN(C)C C5H11N5
C 0.4233 -2.4609 0.4939
C -0.3191 -1.3818 1.1911
N -1.3538 -1.5551 1.9860
N -1.7043 -0.3167 2.4193
N -0.9265 0.5815 1.9233
N -0.0387 -0.0663 1.1391
C 0.9715 0.6833 0.3782
N 0.5296 1.2339 -0.8634
C -0.4867 2.2654 -0.7131
C 0.1290 0.2273 -1.8286
H 1.4983 -2.3493 0.6241
H 0.1152 -3.4124 0.9153
H 0.2058 -2.4648 -0.5723
H 1.3029 1.4849 1.0328
H 1.7941 -0.0059 0.1965
H -0.6331 2.7502 -1.6763
H -1.4483 1.8695 -0.3680
H -0.1487 3.0092 0.0050
H 0.9381 -0.4882 -1.9725
H -0.0709 0.7125 -2.7816
H -0.7778 -0.3163 -1.5287